Isomers, computed (gas phase, 298.15 K):

C12H23N3O7S2 (±1.4 kJ/mol):

isomer: ΔH relative to the lowest isomer listed (kJ/mol)
COC(=O)[C@]12[C@H](O)CCO[C@@H]([C@H](N)S(N)(=O)=O)N[C@@H]1S[C@H]2CCO: 17
COC(=O)[C@]12[C@@H](CCO)S[C@H]1N[C@H]([C@@H](N)S(N)(=O)=O)OCC[C@H]2O: 1
COC(=O)[C@]12[C@@H](CCO)S[C@@H]1N[C@H]([C@@H](N)S(N)(=O)=O)OCC[C@H]2O: 1
COC(=O)[C@]12[C@@H](CCO)S[C@H]1N[C@@H]([C@@H](N)S(N)(=O)=O)OCC[C@H]2O: 0

C5H11NO2S (±0.8 kJ/mol):

C[S@](=O)[C@H](O)/C=C\CN: 16
C[S@](=O)[C@@H](O)/C=C/CN: 13
C[S@](=O)[C@H](O)/C=C/CN: 12
C[S@](=O)[C@@H](O)/C=C\CN: 0

C6H6N4OS (±2 kJ/mol):

C#Cn1ncc(/C(=N\O)SC)n1: 389
c1cc(NCc2ncsn2)on1: 75
C[C@H](c1nnco1)c1ncns1: 0

C6H10N2O4S (±2 kJ/mol):

CS(=O)(=O)[C@H]1OC[C@@H](CO)N1C#N: 272
CS(=O)(=O)[C@H]1CC(=O)N(C(N)=O)C1: 0